Conformers, calculated (gas phase, atoms numbered as in the SMILES, hydrogens last, machine-learned potential, ±0.4 kJ/mol):

**C[C@@H](N)c1nc(CCc2nnon2)nnc1C[C@H](NN)C(N)=O**

| conformer | shape | relative energy (kJ/mol) |
| --- | --- | --- |
| 1 | C1-C2-N3-H28 -171°; C1-C2-C4-N5 -64°; N5-C6-C7-C8 66°; C6-C7-C8-C9 -177°; C7-C8-C9-N10 64°; hydrogen bond N3-H···O23 2.29 Å | 0.0 |
| 2 | C1-C2-N3-H28 -171°; C1-C2-C4-N5 -64°; N5-C6-C7-C8 67°; C6-C7-C8-C9 -177°; C7-C8-C9-N10 -178°; hydrogen bond N3-H···O23 2.28 Å | 0.4 |
| 3 | C1-C2-N3-H28 55°; C1-C2-C4-N5 -21°; N5-C6-C7-C8 -81°; C6-C7-C8-C9 58°; C7-C8-C9-N10 70° | 6.1 |
| 4 | C1-C2-N3-H28 63°; C1-C2-C4-N5 -86°; N5-C6-C7-C8 -8°; C6-C7-C8-C9 65°; C7-C8-C9-N10 -132° | 16.3 |
| 5 | C1-C2-N3-H28 69°; C1-C2-C4-N5 -88°; N5-C6-C7-C8 -175°; C6-C7-C8-C9 66°; C7-C8-C9-N10 -163° | 16.9 |

**C[C@@H](N)c1nnnc2c1C[C@H](S(N)(=O)=O)CC2**

| conformer | shape | relative energy (kJ/mol) |
| --- | --- | --- |
| 1 | C1-C2-N3-H22 -173°; C1-C2-C4-N5 -88°; C10-C11-S12-N13 174°; C11-S12-N13-H27 -115° | 0.0 |
| 2 | C1-C2-N3-H22 72°; C1-C2-C4-N5 -89°; C10-C11-S12-N13 -65°; C11-S12-N13-H27 -112° | 0.3 |
| 3 | C1-C2-N3-H22 -173°; C1-C2-C4-N5 -88°; C10-C11-S12-N13 61°; C11-S12-N13-H27 -121° | 0.4 |
| 4 | C1-C2-N3-H22 72°; C1-C2-C4-N5 -87°; C10-C11-S12-N13 69°; C11-S12-N13-H27 -127° | 3.2 |

**C[C@@H](N1C[C@@](Cl)(C(=O)O)[C@@H](C)[C@H]1C#N)C(C)(C)C**

| conformer | shape | relative energy (kJ/mol) |
| --- | --- | --- |
| 1 | C1-C2-N3-C4 46°; C4-C5-C7-O8 -7°; C5-C7-O9-H25 179°; C1-C2-C15-C16 -69° | 0.0 |
| 2 | C1-C2-N3-C4 46°; C4-C5-C7-O8 150°; C5-C7-O9-H25 -177°; C1-C2-C15-C16 -70° | 2.9 |
| 3 | C1-C2-N3-C4 38°; C4-C5-C7-O8 -21°; C5-C7-O9-H25 177°; C1-C2-C15-C16 170° | 9.1 |
| 4 | C1-C2-N3-C4 46°; C4-C5-C7-O8 25°; C5-C7-O9-H25 12°; C1-C2-C15-C16 -69° | 10.1 |

**C[C@@H](N1C[C@](Cl)(C(=O)O)[C@@H](C)[C@H]1C#N)C(C)(C)C**

| conformer | shape | relative energy (kJ/mol) |
| --- | --- | --- |
| 1 | C1-C2-N3-C4 37°; C4-C5-C7-O8 -121°; C5-C7-O9-H25 180°; C1-C2-C15-C16 169° | 0.0 |
| 2 | C1-C2-N3-C4 48°; C4-C5-C7-O8 20°; C5-C7-O9-H25 -176°; C1-C2-C15-C16 -67° | 1.1 |
| 3 | C1-C2-N3-C4 35°; C4-C5-C7-O8 12°; C5-C7-O9-H25 -178°; C1-C2-C15-C16 50° | 2.0 |
| 4 | C1-C2-N3-C4 48°; C4-C5-C7-O8 -60°; C5-C7-O9-H25 1°; C1-C2-C15-C16 -175° | 4.6 |

**C[C@@H]1[C@@H](C#N)N([C@H](C)C(C)(C)C)C[C@@]1(Cl)C(=O)O**

| conformer | shape | relative energy (kJ/mol) |
| --- | --- | --- |
| 1 | C3-N6-C7-C8 -85°; N6-C7-C9-C10 -178°; C13-C14-C16-O17 119°; C14-C16-O18-H39 179° | 0.0 |
| 2 | C3-N6-C7-C8 -88°; N6-C7-C9-C10 -61°; C13-C14-C16-O17 135°; C14-C16-O18-H39 -178° | 2.5 |
| 3 | C3-N6-C7-C8 -86°; N6-C7-C9-C10 -180°; C13-C14-C16-O17 -115°; C14-C16-O18-H39 -179° | 4.4 |
| 4 | C3-N6-C7-C8 -84°; N6-C7-C9-C10 -177°; C13-C14-C16-O17 57°; C14-C16-O18-H39 1° | 6.1 |

**C[C@@H](N1CCCCC[C@@H](NO)[C@H]1Cl)[C@]1(C)OCCCO[C@H]1F**

| conformer | shape | relative energy (kJ/mol) |
| --- | --- | --- |
| 1 | C1-C2-N3-C4 44°; C8-C9-N10-O11 -170°; C9-N10-O11-H39 -124°; C1-C2-C14-C15 -78° | 0.0 |
| 2 | C1-C2-N3-C4 -101°; C8-C9-N10-O11 -171°; C9-N10-O11-H39 131°; C1-C2-C14-C15 68° | 0.3 |
| 3 | C1-C2-N3-C4 -85°; C8-C9-N10-O11 -57°; C9-N10-O11-H39 -126°; C1-C2-C14-C15 65° | 0.7 |
| 4 | C1-C2-N3-C4 65°; C8-C9-N10-O11 -176°; C9-N10-O11-H39 126°; C1-C2-C14-C15 -41° | 0.8 |
| 5 | C1-C2-N3-C4 -107°; C8-C9-N10-O11 52°; C9-N10-O11-H39 -125°; C1-C2-C14-C15 -74° | 12.0 |